**Isomers (computed, gas phase, 298.15 K)**

**C12H19BN4O5S2 (±0.3 kcal/mol)**

| isomer | ΔH relative to the lowest isomer listed (kcal/mol) |
| --- | --- |
| CC(C)OB(OC(=O)O)[C@H]1CCCN(/C=N/O)[C@H]1Sc1ncns1 | 0.0 |
| CC(C)OB(OC(=O)O)[C@H]1CCCN(/C=N\O)[C@H]1Sc1ncns1 | 5.0 |
| CC(C)OB(OC(=O)O)[C@H]1CCCN(/C=N/O)[C@@H]1Sc1ncns1 | 5.3 |
| CC(C)OB(OC(=O)O)[C@H]1CCCN(/C=N\O)[C@@H]1Sc1ncns1 | 6.3 |

**C3H6BNO2 (±0.3 kcal/mol)**

| isomer | ΔH relative to the lowest isomer listed (kcal/mol) |
| --- | --- |
| C=CCB[N+](=O)[O-] | 137.7 |
| NCC#CB(O)O | 25.2 |
| NC#CCB(O)O | 28.8 |
| C=C/C=N/B(O)O | 0.0 |
| NC1=C[C@H]1B(O)O | 43.8 |

**C7H12O3 (±0.2 kcal/mol)**

| isomer | ΔH relative to the lowest isomer listed (kcal/mol) |
| --- | --- |
| COCC(=O)/C=C\CCO | 0.0 |
| COCC(=O)/C=C/CCO | 0.0 |

**C9H17FSi (±0.5 kcal/mol)**

| isomer | ΔH relative to the lowest isomer listed (kcal/mol) |
| --- | --- |
| C[Si](C)(C)/C=C/[C@H]1C[C@@H]1CF | 26.3 |
| C[Si](C)(C)[C@H]1CCC=C[C@H]1F | 0.0 |
| C[Si](C)(C)/C(=C/CF)C1CC1 | 30.2 |

**C7H11NO4 (±0.2 kcal/mol)**

| isomer | ΔH relative to the lowest isomer listed (kcal/mol) |
| --- | --- |
| CN(/C=C\CC(=O)O)CC(=O)O | 3.2 |
| CN(/C=C/CC(=O)O)CC(=O)O | 0.0 |

**C7H14N2 (±0.19 kcal/mol)**

| isomer | ΔH relative to the lowest isomer listed (kcal/mol) |
| --- | --- |
| C1C[C@H]2CNCN[C@H]2C1 | 0.0 |
| C1C[C@H]2CNCN[C@@H]2C1 | 1.6 |